Calculated molecules in contact (gas phase, best geometry found, against the relaxed molecules far apart, ±0.4 kJ/mol)

| pair | energy gained on contact (kJ/mol) | closest contact |
| --- | --- | --- |
| O=C1OC[C@@H]1[SiH3] with methanol, CO | 21 | O···H 2.02 Å |